## Calculated enthalpies of homolysis (isolated molecules, 298.15 K, ±2 kJ/mol)

### CP(C)C1CCCCC(C#CC2CCc3ncncc3C2)C1

bond	radicals formed	enthalpy of homolysis (kJ/mol)
C-P	methyl radical ([CH3]) + C[P]C1CCCCC(C#CC2CCc3ncncc3C2)C1	314
C-P	C[P]C + C(#CC1CCc2ncncc2C1)C1C[CH]CCCC1	286
C-C	CP(C)C1C[CH]CCCC1 + [C]#CC1CCc2ncncc2C1	508
C-C	[C]#CC1CCCCC(P(C)C)C1 + [CH]1CCc2ncncc2C1	517
C-H	[CH2]P(C)C1CCCCC(C#CC2CCc3ncncc3C2)C1 + hydrogen atom ([H])	409
C-H	CP(C)[C]1CCCCC(C#CC2CCc3ncncc3C2)C1 + hydrogen atom ([H])	383
C-H	CP(C)C1[CH]CCCC(C#CC2CCc3ncncc3C2)C1 + hydrogen atom ([H])	395
C-H	CP(C)C1C[CH]CCC(C#CC2CCc3ncncc3C2)C1 + hydrogen atom ([H])	400
C-H	CP(C)C1CC[CH]CC(C#CC2CCc3ncncc3C2)C1 + hydrogen atom ([H])	402
C-H	CP(C)C1CCC[CH]C(C#CC2CCc3ncncc3C2)C1 + hydrogen atom ([H])	409
C-H	CP(C)C1CCCC[C](C#CC2CCc3ncncc3C2)C1 + hydrogen atom ([H])	345
C-H	CP(C)C1CCCCC(C#C[C]2CCc3ncncc3C2)C1 + hydrogen atom ([H])	365
C-H	CP(C)C1CCCCC(C#CC2[CH]Cc3ncncc3C2)C1 + hydrogen atom ([H])	417
C-H	CP(C)C1CCCCC(C#CC2C[CH]c3ncncc3C2)C1 + hydrogen atom ([H])	367
C-H	CP(C)C1CCCCC(C#CC2CCc3n[c]ncc3C2)C1 + hydrogen atom ([H])	455
C-H	CP(C)C1CCCCC(C#CC2CCc3ncn[c]c3C2)C1 + hydrogen atom ([H])	444
C-H	CP(C)C1CCCCC(C#CC2[CH]c3cncnc3CC2)C1 + hydrogen atom ([H])	369
C-H	CP(C)C1[CH]C(C#CC2CCc3ncncc3C2)CCCC1 + hydrogen atom ([H])	404

### CP(C)C1CCCCO1

bond	radicals formed	enthalpy of homolysis (kJ/mol)
C-P	methyl radical ([CH3]) + C[P]C1CCCCO1	315
C-P	C[P]C + [CH]1CCCCO1	288
C-H	[CH2]P(C)C1CCCCO1 + hydrogen atom ([H])	412
C-H	CP(C)[C]1CCCCO1 + hydrogen atom ([H])	386
C-H	CP(C)C1[CH]CCCO1 + hydrogen atom ([H])	417
C-H	CP(C)C1C[CH]CCO1 + hydrogen atom ([H])	415
C-H	CP(C)C1CC[CH]CO1 + hydrogen atom ([H])	420
C-H	CP(C)C1CCC[CH]O1 + hydrogen atom ([H])	403

### CP(C)C1CCCN1

bond	radicals formed	enthalpy of homolysis (kJ/mol)
C-P	methyl radical ([CH3]) + C[P]C1CCCN1	314
C-P	C[P]C + [CH]1CCCN1	267
C-H	[CH2]P(C)C1CCCN1 + hydrogen atom ([H])	407
C-H	CP(C)[C]1CCCN1 + hydrogen atom ([H])	358
C-H	CP(C)C1[CH]CCN1 + hydrogen atom ([H])	403
C-H	CP(C)C1C[CH]CN1 + hydrogen atom ([H])	410
C-H	CP(C)C1CC[CH]N1 + hydrogen atom ([H])	383
N-H	CP(C)C1CCC[N]1 + hydrogen atom ([H])	377